## Geometry and vibrations, computed (isolated molecules, Å, at the energy minimum)

### N[C@H](B(O)O/C=N/O)C1CCC1, C6H13BN2O3

25
N[C@H](B(O)O/C=N/O)C1CCC1
N -2.18 -0.14 0.37
C -0.96 -0.44 -0.40
B -0.05 -1.36 0.51
O -0.58 -1.97 1.60
O 1.27 -1.54 0.19
C 2.06 -2.34 0.93
N 3.29 -2.40 0.63
O 3.94 -3.29 1.50
C -0.21 0.75 -0.99
C 0.14 1.87 0.02
C -0.97 2.77 -0.59
C -1.09 1.77 -1.77
H -2.92 0.19 -0.24
H -2.00 0.61 1.02
H -1.28 -1.07 -1.24
H -1.51 -1.71 1.64
H 1.61 -2.90 1.74
H 4.85 -3.25 1.20
H 0.64 0.37 -1.55
H 1.14 2.27 -0.14
H 0.04 1.62 1.08
H -1.87 2.80 0.02
H -0.68 3.78 -0.84
H -2.09 1.45 -2.04
H -0.59 2.14 -2.67

Vibrational wavenumbers, cm⁻¹: 37, 62, 77, 82, 97, 121, 166, 234, 270, 305, 310, 322, 362, 373, 394, 472, 556, 583, 693, 700, 753, 777, 789, 832, 865, 915, 941, 947, 971, 982, 997, 1027, 1049, 1075, 1097, 1122, 1169, 1200, 1205, 1231, 1249, 1259, 1270, 1286, 1297, 1300, 1360, 1364, 1421, 1432, 1444, 1483, 1486, 1514, 1660, 1717, 3002, 3043, 3054, 3067, 3083, 3106, 3113, 3130, 3178, 3492, 3579, 3708, 3857
Zero-point energy: 5.648 eV
Entropy at 298.15 K (vibrations below 60 cm^-1 counted as 60): 477.2 J/(mol K)
Rotational constants (GHz): 1.808, 0.428, 0.375

### N[C@](Br)(COc1c(NO)c(OC(F)(F)F)nc2n[nH]nc12)C(=O)O, C9H8BrF3N6O5

32
N[C@](Br)(COc1c(NO)c(OC(F)(F)F)nc2n[nH]nc12)C(=O)O
N 1.57 -1.38 -1.47
C 1.71 -2.35 -0.47
Br 2.16 -4.21 -1.18
C 0.42 -2.58 0.30
O 0.07 -1.40 1.02
C -0.58 -0.39 0.41
C -0.54 0.84 1.02
N 0.17 1.03 2.22
O 1.26 1.95 2.01
C -1.29 1.92 0.46
O -1.18 3.08 1.20
C -1.85 4.20 0.80
F -1.46 4.63 -0.39
F -1.55 5.13 1.69
F -3.16 4.04 0.79
N -2.02 1.90 -0.61
C -2.05 0.69 -1.21
N -2.73 0.40 -2.33
N -2.44 -0.87 -2.50
N -1.65 -1.47 -1.63
C -1.38 -0.47 -0.76
C 2.88 -2.06 0.45
O 2.89 -2.33 1.62
O 3.89 -1.47 -0.20
H 2.44 -1.15 -1.93
H 0.84 -1.59 -2.13
H 0.59 -3.33 1.06
H -0.37 -2.89 -0.38
H 0.62 0.16 2.48
H 0.98 2.72 2.50
H -2.81 -1.38 -3.29
H 4.59 -1.33 0.44

Vibrational wavenumbers, cm⁻¹: 10, 27, 34, 52, 63, 72, 79, 103, 107, 128, 138, 160, 178, 185, 217, 250, 267, 286, 304, 313, 326, 368, 378, 396, 404, 428, 454, 456, 492, 506, 537, 562, 567, 581, 604, 625, 639, 653, 677, 687, 710, 731, 747, 772, 781, 805, 807, 829, 879, 902, 975, 984, 991, 1045, 1048, 1068, 1162, 1176, 1187, 1205, 1235, 1264, 1268, 1274, 1282, 1336, 1343, 1361, 1364, 1382, 1410, 1424, 1440, 1471, 1489, 1501, 1518, 1573, 1611, 1657, 1666, 1830, 3114, 3188, 3529, 3536, 3642, 3659, 3776, 3818
Zero-point energy: 5.708 eV
Entropy at 298.15 K (vibrations below 60 cm^-1 counted as 60): 652.4 J/(mol K)
Rotational constants (GHz): 0.401, 0.102, 0.087

### N[C@H](Br)N1C[C@H]2C[C@@H](CCO)[C@@H]([N+](=O)[O-])[C@H]2C1, C10H18BrN3O3

35
N[C@H](Br)N1C[C@H]2C[C@@H](CCO)[C@@H]([N+](=O)[O-])[C@H]2C1
N -1.93 2.46 -2.44
C -2.53 1.22 -2.10
Br -4.50 1.69 -1.58
N -1.84 0.59 -1.09
C -2.26 -0.75 -0.70
C -1.28 -1.10 0.41
C 0.03 -1.74 -0.08
C 1.10 -1.17 0.84
C 2.54 -1.42 0.42
C 3.55 -0.75 1.32
O 3.29 -1.16 2.66
C 0.68 0.29 1.04
N 1.22 1.21 -0.02
O 1.63 2.30 0.35
O 1.20 0.83 -1.18
C -0.86 0.27 1.02
C -1.57 1.32 0.14
H -0.97 2.31 -2.72
H -2.44 2.93 -3.18
H -2.75 0.52 -2.91
H -2.22 -1.43 -1.55
H -3.29 -0.72 -0.32
H -1.75 -1.73 1.16
H -0.00 -2.83 -0.04
H 0.22 -1.44 -1.11
H 0.96 -1.61 1.83
H 2.71 -2.50 0.43
H 2.69 -1.07 -0.61
H 3.48 0.34 1.23
H 4.56 -1.04 1.02
H 3.94 -0.76 3.23
H 1.07 0.72 1.96
H -1.20 0.37 2.05
H -2.51 1.62 0.61
H -0.99 2.21 -0.05

Vibrational wavenumbers, cm⁻¹: 29, 36, 51, 61, 69, 93, 106, 164, 192, 197, 218, 233, 238, 283, 302, 324, 366, 369, 398, 409, 461, 483, 511, 534, 573, 612, 679, 700, 730, 797, 818, 825, 851, 879, 883, 914, 924, 955, 972, 1006, 1031, 1060, 1069, 1081, 1085, 1096, 1119, 1139, 1160, 1164, 1182, 1198, 1214, 1228, 1243, 1252, 1255, 1271, 1278, 1304, 1316, 1318, 1332, 1341, 1351, 1362, 1369, 1377, 1389, 1399, 1408, 1417, 1459, 1459, 1489, 1497, 1513, 1533, 1536, 1601, 1632, 2986, 3001, 3013, 3039, 3044, 3059, 3061, 3080, 3088, 3094, 3100, 3100, 3115, 3134, 3146, 3500, 3621, 3860
Zero-point energy: 8.047 eV
Entropy at 298.15 K (vibrations below 60 cm^-1 counted as 60): 560.9 J/(mol K)
Rotational constants (GHz): 0.964, 0.170, 0.159

### N[C@H](Br)c1ccnnc1C=O, C6H6BrN3O

17
N[C@H](Br)c1ccnnc1C=O
N -0.18 0.04 2.33
C 0.62 -0.50 1.32
Br 2.52 0.24 1.21
C 0.08 -0.37 -0.08
C -0.03 -1.52 -0.84
C -0.51 -1.42 -2.14
N -0.87 -0.28 -2.71
N -0.75 0.84 -1.99
C -0.31 0.81 -0.73
C -0.29 2.20 -0.18
O -0.15 2.50 0.98
H -0.30 1.04 2.22
H 0.16 -0.20 3.25
H 0.83 -1.55 1.52
H 0.26 -2.48 -0.43
H -0.62 -2.30 -2.76
H -0.46 2.95 -0.96

Vibrational wavenumbers, cm⁻¹: 49, 70, 100, 167, 239, 252, 272, 282, 371, 418, 462, 486, 553, 602, 627, 700, 741, 784, 839, 877, 907, 998, 1023, 1069, 1116, 1155, 1179, 1188, 1236, 1260, 1310, 1364, 1413, 1466, 1479, 1591, 1617, 1668, 1766, 3017, 3146, 3192, 3208, 3502, 3621
Zero-point energy: 3.309 eV
Entropy at 298.15 K (vibrations below 60 cm^-1 counted as 60): 422.7 J/(mol K)
Rotational constants (GHz): 1.261, 0.594, 0.507

### N[C@H](/C(=N/O)S(=O)(=O)Nc1cccnc1)[C@H]1CCCCOC1, C13H20N4O4S

42
N[C@H](/C(=N/O)S(=O)(=O)Nc1cccnc1)[C@H]1CCCCOC1
N -0.58 -1.39 0.58
C -0.48 -0.11 -0.11
C 0.95 0.24 -0.50
N 1.20 0.26 -1.75
O 2.55 0.53 -2.06
S 2.19 0.52 0.76
O 1.61 0.13 2.00
O 2.74 1.82 0.56
N 3.39 -0.55 0.42
C 3.07 -1.94 0.44
C 3.00 -2.67 -0.74
C 2.68 -4.02 -0.66
C 2.43 -4.57 0.59
N 2.50 -3.87 1.73
C 2.82 -2.59 1.65
C -1.17 0.98 0.71
C -1.07 2.36 0.04
C -2.01 2.59 -1.14
C -3.38 3.10 -0.70
C -4.19 2.11 0.11
O -3.50 1.61 1.25
C -2.62 0.54 0.96
H -0.07 -1.36 1.46
H -0.18 -2.14 0.03
H -1.00 -0.21 -1.06
H 2.53 0.60 -3.01
H 3.87 -0.25 -0.42
H 3.17 -2.19 -1.69
H 2.62 -4.63 -1.55
H 2.17 -5.62 0.69
H 2.89 -2.03 2.57
H -0.66 1.05 1.67
H -0.04 2.52 -0.27
H -1.27 3.12 0.79
H -2.13 1.67 -1.73
H -1.57 3.32 -1.81
H -3.98 3.38 -1.57
H -3.23 4.01 -0.11
H -4.49 1.27 -0.52
H -5.09 2.58 0.49
H -2.99 -0.01 0.09
H -2.66 -0.14 1.81

Vibrational wavenumbers, cm⁻¹: 23, 28, 30, 39, 60, 92, 95, 124, 157, 177, 192, 215, 236, 249, 255, 267, 301, 308, 317, 344, 352, 359, 377, 413, 422, 431, 466, 479, 488, 507, 523, 531, 586, 616, 623, 648, 671, 695, 712, 732, 787, 811, 822, 858, 861, 881, 900, 906, 924, 939, 945, 969, 984, 1002, 1024, 1029, 1042, 1053, 1062, 1078, 1107, 1126, 1133, 1161, 1167, 1189, 1197, 1206, 1213, 1245, 1248, 1255, 1264, 1293, 1305, 1316, 1343, 1347, 1366, 1370, 1374, 1391, 1395, 1400, 1404, 1408, 1413, 1433, 1440, 1482, 1485, 1493, 1496, 1501, 1512, 1516, 1628, 1637, 1657, 1660, 2987, 3000, 3020, 3026, 3041, 3045, 3067, 3071, 3076, 3087, 3089, 3116, 3182, 3189, 3202, 3212, 3497, 3544, 3585, 3831
Zero-point energy: 9.390 eV
Entropy at 298.15 K (vibrations below 60 cm^-1 counted as 60): 619.3 J/(mol K)
Rotational constants (GHz): 0.497, 0.163, 0.148

### N[C@H](/C(=N\O)S(=O)(=O)Nc1cccnc1)[C@H]1CCCCOC1, C13H20N4O4S

42
N[C@H](/C(=N\O)S(=O)(=O)Nc1cccnc1)[C@H]1CCCCOC1
N -0.95 -1.17 2.48
C -0.10 -1.43 1.31
C 1.34 -1.07 1.63
N 1.84 -0.24 2.48
O 0.99 0.44 3.31
S 2.62 -1.86 0.67
O 3.41 -2.69 1.52
O 1.98 -2.38 -0.49
N 3.61 -0.62 0.19
C 3.02 0.41 -0.60
C 2.68 0.16 -1.93
C 2.10 1.19 -2.65
C 1.90 2.42 -2.03
N 2.23 2.67 -0.76
C 2.77 1.67 -0.06
C -0.59 -0.63 0.08
C -1.78 -1.36 -0.55
C -2.63 -0.52 -1.50
C -3.69 0.32 -0.77
C -3.14 1.44 0.08
O -2.15 1.02 1.01
C -0.87 0.83 0.42
H -1.12 -2.01 3.01
H -1.83 -0.75 2.21
H -0.11 -2.48 1.03
H 0.10 -0.00 3.21
H 4.10 -0.27 1.01
H 2.87 -0.81 -2.36
H 1.82 1.05 -3.68
H 1.46 3.25 -2.57
H 3.01 1.87 0.97
H 0.23 -0.63 -0.64
H -2.43 -1.75 0.24
H -1.38 -2.22 -1.08
H -3.14 -1.19 -2.19
H -1.99 0.13 -2.12
H -4.38 0.76 -1.50
H -4.28 -0.35 -0.14
H -3.93 1.89 0.67
H -2.71 2.23 -0.56
H -0.79 1.44 -0.48
H -0.13 1.21 1.13

Vibrational wavenumbers, cm⁻¹: 20, 32, 48, 56, 61, 92, 111, 121, 156, 166, 210, 228, 249, 255, 272, 287, 298, 315, 328, 337, 364, 378, 394, 404, 418, 450, 481, 488, 511, 538, 551, 574, 616, 634, 656, 669, 700, 729, 785, 813, 820, 842, 855, 860, 885, 901, 921, 940, 943, 957, 973, 986, 998, 1004, 1019, 1030, 1042, 1044, 1061, 1070, 1095, 1110, 1132, 1140, 1156, 1187, 1206, 1212, 1213, 1220, 1246, 1252, 1279, 1292, 1302, 1324, 1338, 1341, 1355, 1372, 1385, 1387, 1393, 1402, 1405, 1414, 1430, 1430, 1481, 1482, 1496, 1501, 1504, 1517, 1520, 1584, 1627, 1636, 1640, 1653, 3005, 3018, 3024, 3026, 3034, 3041, 3064, 3072, 3077, 3081, 3091, 3098, 3165, 3170, 3177, 3204, 3223, 3499, 3537, 3608
Zero-point energy: 9.411 eV
Entropy at 298.15 K (vibrations below 60 cm^-1 counted as 60): 610.1 J/(mol K)
Rotational constants (GHz): 0.351, 0.236, 0.192